Conformers (calculated, isolated molecules, atoms numbered as in the SMILES, hydrogens last, ±0.1 kcal/mol)

**C[S@@](=O)CSSCc1ccc(F)cc1**

conformer,shape,energy above the lowest (kcal/mol)
1,C1-S2-C4-S5 -58°; S2-C4-S5-S6 -96°; C4-S5-S6-C7 90°; S5-S6-C7-C8 58°; S6-C7-C8-C9 -109°,0.00
2,C1-S2-C4-S5 -57°; S2-C4-S5-S6 -89°; C4-S5-S6-C7 95°; S5-S6-C7-C8 -162°; S6-C7-C8-C9 91°,1.22
3,C1-S2-C4-S5 -179°; S2-C4-S5-S6 99°; C4-S5-S6-C7 -89°; S5-S6-C7-C8 -56°; S6-C7-C8-C9 111°,1.32
4,C1-S2-C4-S5 74°; S2-C4-S5-S6 70°; C4-S5-S6-C7 89°; S5-S6-C7-C8 -60°; S6-C7-C8-C9 -72°,1.89
5,C1-S2-C4-S5 -171°; S2-C4-S5-S6 -65°; C4-S5-S6-C7 93°; S5-S6-C7-C8 57°; S6-C7-C8-C9 78°,2.09

**CSCSSCC(C)=O**

conformer,shape,energy above the lowest (kcal/mol)
1,C1-S2-C3-S4 -59°; S2-C3-S4-S5 -36°; C3-S4-S5-C6 -79°; S4-S5-C6-C7 77°; S5-C6-C7-C8 77°,0.00
2,C1-S2-C3-S4 -59°; S2-C3-S4-S5 -38°; C3-S4-S5-C6 -80°; S4-S5-C6-C7 76°; S5-C6-C7-C8 77°,0.01
3,C1-S2-C3-S4 74°; S2-C3-S4-S5 -161°; C3-S4-S5-C6 -87°; S4-S5-C6-C7 76°; S5-C6-C7-C8 80°,0.44
4,C1-S2-C3-S4 74°; S2-C3-S4-S5 -156°; C3-S4-S5-C6 98°; S4-S5-C6-C7 -68°; S5-C6-C7-C8 168°,0.66
5,C1-S2-C3-S4 66°; S2-C3-S4-S5 63°; C3-S4-S5-C6 78°; S4-S5-C6-C7 48°; S5-C6-C7-C8 56°,1.17

19
CSCSSCC(C)=O conformer 1, 0.00 kcal/mol
C -1.168 -2.235 1.712
S -1.126 -1.567 0.043
C 0.593 -1.828 -0.357
S 1.848 -1.033 0.724
S 1.081 0.750 1.283
C 1.359 1.823 -0.160
C 0.341 1.514 -1.236
C -1.043 2.066 -1.034
O 0.644 0.835 -2.193
H -0.851 -3.276 1.719
H -2.201 -2.173 2.047
H -0.537 -1.650 2.375
H 0.851 -2.886 -0.300
H 0.726 -1.473 -1.375
H 1.240 2.839 0.219
H 2.368 1.667 -0.533
H -1.405 1.797 -0.042
H -1.009 3.155 -1.097
H -1.712 1.674 -1.793

19
CSCSSCC(C)=O conformer 2, 0.01 kcal/mol
C 0.378 0.952 -2.919
S 1.257 0.503 -1.416
C 0.782 -1.211 -1.276
S -1.010 -1.590 -1.158
S -1.830 -0.133 -0.023
C -1.430 -0.623 1.684
C 0.022 -0.317 1.982
C 0.368 1.118 2.262
O 0.852 -1.201 1.963
H -0.696 0.877 -2.772
H 0.643 1.983 -3.139
H 0.685 0.318 -3.748
H 1.097 -1.776 -2.154
H 1.286 -1.599 -0.395
H -2.098 -0.028 2.308
H -1.629 -1.684 1.810
H -0.138 1.444 3.172
H 1.442 1.223 2.378
H 0.020 1.744 1.441

19
CSCSSCC(C)=O conformer 3, 0.44 kcal/mol
C 3.026 1.369 2.093
S 1.361 1.096 2.723
C 0.559 0.572 1.210
S 1.095 -1.127 0.819
S 0.678 -1.342 -1.157
C -1.060 -1.896 -1.171
C -1.970 -0.726 -0.882
C -2.259 0.206 -2.028
O -2.414 -0.547 0.231
H 3.031 2.178 1.365
H 3.642 1.649 2.943
H 3.420 0.460 1.647
H -0.513 0.588 1.385
H 0.816 1.226 0.378
H -1.220 -2.290 -2.176
H -1.189 -2.677 -0.427
H -2.921 -0.298 -2.734
H -2.741 1.106 -1.661
H -1.340 0.455 -2.558

19
CSCSSCC(C)=O conformer 4, 0.66 kcal/mol
C 1.473 -1.964 -0.589
S 0.153 -3.187 -0.654
C -1.191 -2.190 -0.016
S -1.730 -0.996 -1.290
S -2.585 0.503 -0.209
C -1.249 1.710 -0.107
C -0.044 1.321 0.732
C 1.151 2.225 0.573
O -0.030 0.361 1.466
H 1.235 -1.117 -1.231
H 2.372 -2.452 -0.956
H 1.627 -1.625 0.432
H -0.896 -1.639 0.873
H -2.011 -2.867 0.208
H -1.690 2.610 0.332
H -0.918 1.977 -1.111
H 1.597 2.044 -0.406
H 1.881 2.011 1.347
H 0.857 3.273 0.606

**CSCSSCC(N)=O**

conformer,shape,energy above the lowest (kcal/mol)
1,C1-S2-C3-S4 -59°; S2-C3-S4-S5 -50°; C3-S4-S5-C6 -83°; S4-S5-C6-C7 81°; S5-C6-C7-N8 20°,0.00
2,C1-S2-C3-S4 -76°; S2-C3-S4-S5 157°; C3-S4-S5-C6 -81°; S4-S5-C6-C7 -52°; S5-C6-C7-N8 -49°,0.67
3,C1-S2-C3-S4 -75°; S2-C3-S4-S5 167°; C3-S4-S5-C6 -88°; S4-S5-C6-C7 73°; S5-C6-C7-N8 80°,1.16
4,C1-S2-C3-S4 -63°; S2-C3-S4-S5 -67°; C3-S4-S5-C6 94°; S4-S5-C6-C7 -142°; S5-C6-C7-N8 83°,1.23
5,C1-S2-C3-S4 66°; S2-C3-S4-S5 64°; C3-S4-S5-C6 85°; S4-S5-C6-C7 61°; S5-C6-C7-N8 35°,1.62

18
CSCSSCC(N)=O conformer 1, 0.00 kcal/mol
C -0.516 2.995 -0.993
S 0.242 1.426 -1.434
C -1.101 0.305 -1.051
S -1.725 0.296 0.664
S -0.086 0.113 1.842
C 0.242 -1.667 1.844
C 0.983 -2.249 0.648
N 1.701 -1.383 -0.101
O 0.944 -3.447 0.442
H -0.809 2.994 0.053
H 0.237 3.762 -1.158
H -1.379 3.196 -1.624
H -0.757 -0.689 -1.328
H -1.987 0.547 -1.641
H -0.690 -2.213 1.965
H 0.858 -1.849 2.726
H 1.631 -0.388 0.031
H 2.211 -1.750 -0.884

18
CSCSSCC(N)=O conformer 2, 0.67 kcal/mol
C 2.500 0.273 0.724
S 2.730 -1.459 0.278
C 1.331 -1.648 -0.824
S -0.193 -1.773 0.169
S -1.640 -1.186 -1.140
C -1.498 0.620 -1.028
C -1.552 1.167 0.387
N -2.575 0.713 1.155
O -0.750 2.000 0.763
H 3.226 0.497 1.501
H 1.497 0.446 1.106
H 2.684 0.914 -0.136
H 1.251 -0.798 -1.499
H 1.475 -2.560 -1.397
H -0.567 0.958 -1.474
H -2.333 1.016 -1.610
H -2.555 0.966 2.127
H -3.031 -0.144 0.898

18
CSCSSCC(N)=O conformer 3, 1.16 kcal/mol
C -2.685 0.754 0.601
S -2.399 -0.456 1.908
C -0.713 -0.912 1.509
S -0.742 -1.999 0.045
S 1.196 -2.061 -0.563
C 1.327 -0.620 -1.671
C 1.329 0.676 -0.893
N 2.522 1.016 -0.334
O 0.330 1.359 -0.774
H -3.703 1.111 0.730
H -2.580 0.293 -0.377
H -1.986 1.581 0.688
H -0.120 -0.027 1.297
H -0.306 -1.455 2.358
H 2.260 -0.761 -2.218
H 0.487 -0.622 -2.358
H 3.260 0.341 -0.266
H 2.522 1.781 0.316

18
CSCSSCC(N)=O conformer 4, 1.23 kcal/mol
C -0.039 -1.829 1.737
S -1.303 -0.709 1.118
C -1.678 -1.503 -0.450
S -0.334 -1.604 -1.668
S -0.035 0.332 -2.184
C 1.315 0.884 -1.079
C 1.045 2.311 -0.638
N 0.195 2.428 0.413
O 1.570 3.257 -1.190
H 0.316 -1.417 2.679
H -0.458 -2.817 1.912
H 0.789 -1.896 1.035
H -1.987 -2.536 -0.282
H -2.508 -0.951 -0.885
H 1.344 0.203 -0.232
H 2.253 0.863 -1.624
H -0.133 3.351 0.634
H -0.351 1.633 0.704

**CSCSSCC1CC1**

conformer,shape,energy above the lowest (kcal/mol)
1,C1-S2-C3-S4 63°; S2-C3-S4-S5 66°; C3-S4-S5-C6 -93°; S4-S5-C6-C7 -62°; S5-C6-C7-C8 -150°,0.00
2,C1-S2-C3-S4 74°; S2-C3-S4-S5 -164°; C3-S4-S5-C6 -90°; S4-S5-C6-C7 72°; S5-C6-C7-C8 -92°,0.12
3,C1-S2-C3-S4 62°; S2-C3-S4-S5 65°; C3-S4-S5-C6 -92°; S4-S5-C6-C7 -179°; S5-C6-C7-C8 79°,0.19
4,C1-S2-C3-S4 -69°; S2-C3-S4-S5 -78°; C3-S4-S5-C6 90°; S4-S5-C6-C7 65°; S5-C6-C7-C8 -164°,0.32
5,C1-S2-C3-S4 -73°; S2-C3-S4-S5 166°; C3-S4-S5-C6 91°; S4-S5-C6-C7 -58°; S5-C6-C7-C8 -74°,0.52

**CSCSSCC=O**

conformer,shape,energy above the lowest (kcal/mol)
1,C1-S2-C3-S4 62°; S2-C3-S4-S5 66°; C3-S4-S5-C6 -89°; S4-S5-C6-C7 -57°; S5-C6-C7-O8 118°,0.00
2,C1-S2-C3-S4 -64°; S2-C3-S4-S5 -66°; C3-S4-S5-C6 103°; S4-S5-C6-C7 -76°; S5-C6-C7-O8 128°,0.61
3,C1-S2-C3-S4 -75°; S2-C3-S4-S5 162°; C3-S4-S5-C6 -81°; S4-S5-C6-C7 -55°; S5-C6-C7-O8 119°,1.50
4,C1-S2-C3-S4 -75°; S2-C3-S4-S5 162°; C3-S4-S5-C6 87°; S4-S5-C6-C7 -74°; S5-C6-C7-O8 111°,1.63
5,C1-S2-C3-S4 64°; S2-C3-S4-S5 56°; C3-S4-S5-C6 88°; S4-S5-C6-C7 -75°; S5-C6-C7-O8 111°,1.81

16
CSCSSCC=O conformer 1, 0.00 kcal/mol
C 1.965 0.788 0.475
S 1.738 -0.995 0.387
C 0.516 -1.210 1.683
S -1.086 -0.381 1.457
S -1.876 -1.322 -0.157
C -1.265 -0.343 -1.566
C -1.685 1.088 -1.400
O -0.903 1.999 -1.282
H 2.287 1.082 1.472
H 2.746 1.036 -0.239
H 1.052 1.311 0.199
H 0.890 -0.816 2.630
H 0.351 -2.280 1.786
H -1.768 -0.783 -2.430
H -0.187 -0.434 -1.658
H -2.774 1.259 -1.357

16
CSCSSCC=O conformer 2, 0.61 kcal/mol
C -0.843 0.909 1.766
S 0.264 1.697 0.589
C -0.793 1.720 -0.854
S -1.286 0.116 -1.563
S 0.460 -0.663 -2.247
C 0.895 -1.910 -1.001
C 1.443 -1.329 0.274
O 1.006 -1.616 1.362
H -1.127 -0.082 1.417
H -1.723 1.525 1.935
H -0.287 0.802 2.693
H -1.741 2.213 -0.632
H -0.272 2.292 -1.617
H 1.681 -2.497 -1.485
H 0.042 -2.550 -0.792
H 2.283 -0.628 0.155

16
CSCSSCC=O conformer 3, 1.50 kcal/mol
C -0.118 1.904 -1.561
S -0.609 0.604 -2.709
C -0.942 -0.701 -1.528
S 0.648 -1.358 -0.928
S 0.126 -2.337 0.778
C 0.021 -0.982 1.989
C 1.308 -0.210 2.008
O 1.380 0.961 1.726
H 0.238 2.736 -2.162
H 0.682 1.559 -0.910
H -0.970 2.226 -0.966
H -1.498 -1.483 -2.037
H -1.522 -0.324 -0.686
H -0.815 -0.320 1.772
H -0.137 -1.481 2.948
H 2.207 -0.795 2.265

16
CSCSSCC=O conformer 4, 1.63 kcal/mol
C 2.892 -1.738 -0.310
S 2.006 -1.332 1.205
C 0.486 -0.705 0.498
S 0.800 0.960 -0.180
S -0.758 1.283 -1.446
C -2.031 1.995 -0.354
C -2.585 0.898 0.507
O -2.400 0.823 1.697
H 3.887 -2.061 -0.014
H 2.394 -2.547 -0.839
H 2.974 -0.864 -0.950
H 0.120 -1.351 -0.298
H -0.244 -0.646 1.301
H -2.799 2.381 -1.027
H -1.604 2.792 0.247
H -3.141 0.113 -0.035

**CSCSSCCC(=O)O**

conformer,shape,energy above the lowest (kcal/mol)
1,C1-S2-C3-S4 -77°; S2-C3-S4-S5 166°; C3-S4-S5-C6 -99°; S4-S5-C6-C7 62°; S5-C6-C7-C8 58°,0.00
2,C1-S2-C3-S4 68°; S2-C3-S4-S5 68°; C3-S4-S5-C6 -94°; S4-S5-C6-C7 -73°; S5-C6-C7-C8 81°,0.40
3,C1-S2-C3-S4 -75°; S2-C3-S4-S5 167°; C3-S4-S5-C6 -86°; S4-S5-C6-C7 -67°; S5-C6-C7-C8 177°,0.77
4,C1-S2-C3-S4 -65°; S2-C3-S4-S5 -65°; C3-S4-S5-C6 -85°; S4-S5-C6-C7 -67°; S5-C6-C7-C8 177°,1.05
5,C1-S2-C3-S4 65°; S2-C3-S4-S5 65°; C3-S4-S5-C6 86°; S4-S5-C6-C7 69°; S5-C6-C7-C8 69°,1.08